**Deprotonation enthalpies (computed, gas phase, 298.15 K, from a machine-learned potential, ±2 kJ/mol)**

**CS(=O)(=O)COc1cccc([N+](=O)[O-])c1**

ion formed: atom; deprotonation enthalpy (kJ/mol)
CS(=O)(=O)[CH-]Oc1cccc([N+](=O)[O-])c1: C; 1467
[CH2-]S(=O)(=O)COc1cccc([N+](=O)[O-])c1: C; 1475

**CS(=O)(=O)c1cccc(OCBr)c1**

[CH2-]S(=O)(=O)c1cccc(OCBr)c1: C; 1510

**CS(=O)(=O)c1cccc(OCC#N)c1**

CS(=O)(=O)c1cccc(O[CH-]C#N)c1: C; 1484
[CH2-]S(=O)(=O)c1cccc(OCC#N)c1: C; 1497

**CS(=O)(=O)c1cccc(OCC(N)=O)c1**

CS(=O)(=O)c1cccc(OCC([NH-])=O)c1: N; 1444
[CH2-]S(=O)(=O)c1cccc(OCC(N)=O)c1: C; 1503
CS(=O)(=O)c1cccc(O[CH-]C(N)=O)c1: C; 1509